Bond strengths (computed, gas phase, 298.15 K, from a machine-learned potential, ±1.9 kJ/mol)

C=CC(=O)OC

bond: radicals formed | bond dissociation enthalpy (kJ/mol)
- C-C: [CH]=C + CO[C]=O | 439.2
- C-O: C=C[C]=O + C[O] | 418.3
- C-O: C=CC([O])=O + [CH3] | 368.5
- C-H: [CH]=CC(=O)OC + [H] | 470.0
- C-H: C=[C]C(=O)OC + [H] | 469.6
- C-H: [CH2]OC(=O)C=C + [H] | 414.5

CNC(=O)C(N)OC

- C-N: [CH3] + COC(N)C([NH])=O | 408.6
- C-N: C[NH] + COC(N)[C]=O | 414.6
- C-C: CN[C]=O + CO[CH]N | 350.5
- C-N: CNC(=O)[CH]OC + [NH2] | 339.3
- C-O: CNC(=O)[CH]N + C[O] | 308.5
- C-O: CNC(=O)C(N)[O] + [CH3] | 342.4
- C-H: [CH2]NC(=O)C(N)OC + [H] | 390.2
- N-H: C[N]C(=O)C(N)OC + [H] | 458.7
- C-H: CNC(=O)[C](N)OC + [H] | 355.6
- N-H: CNC(=O)C([NH])OC + [H] | 419.0
- C-H: [CH2]OC(N)C(=O)NC + [H] | 407.7

Cc1cc(C#N)on1

- C-C: [CH3] + N#Cc1c[c]no1 | 467.1
- C-C: Cc1c[c]on1 + [C]#N | 561.2
- C-H: [CH2]c1cc(C#N)on1 + [H] | 393.2
- C-H: Cc1[c]c(C#N)on1 + [H] | 510.8

NC1CC(Cl)C(=O)O1

- C-N: [NH2] + O=C1O[CH]CC1Cl | 389.3
- C-Cl: NC1C[CH]C(=O)O1 + [Cl] | 318.4
- N-H: [NH]C1CC(Cl)C(=O)O1 + [H] | 436.9
- C-H: N[C]1CC(Cl)C(=O)O1 + [H] | 407.2
- C-H: NC1[CH]C(Cl)C(=O)O1 + [H] | 417.0
- C-H: NC1C[C](Cl)C(=O)O1 + [H] | 380.6